# Calculated electron affinities of radicals (isolated molecules, 298.15 K, ±0.02 eV)

radical: anion | electron affinity (eV)
CC(=O)[CH]CC(=O)S: CC(=O)[CH-]CC(=O)S | 2.263
CC(=O)C[CH]C(=O)S: CC(=O)C[CH-]C(=O)S | 2.500
CC(=O)CCC(=O)[S]: CC(=O)CCC(=O)[S-] | 3.075
CC(C)(C)[CH]C(=O)S: CC(C)(C)[CH-]C(=O)S | 2.172
CC(C)(C)CC(=O)[S]: CC(C)(C)CC(=O)[S-] | 2.889
CC(C)[CH]C(=O)S: CC(C)[CH-]C(=O)S | 2.149
CC(C)CC(=O)[S]: CC(C)CC(=O)[S-] | 2.896